Computed conformers of OCC/C=C/C=C/C=C\Br (gas phase, atoms numbered as in the SMILES, hydrogens last, machine-learned potential, ±0.004 eV):

conformer: shape | energy above the lowest (eV)
1: H11-O1-C2-C3 -176°; O1-C2-C3-C4 64°; C2-C3-C4-C5 120°; C4-C5-C6-C7 180°; C6-C7-C8-C9 180° | 0.000
2: H11-O1-C2-C3 -178°; O1-C2-C3-C4 -176°; C2-C3-C4-C5 -116°; C4-C5-C6-C7 180°; C6-C7-C8-C9 -180° | 0.011
3: H11-O1-C2-C3 55°; O1-C2-C3-C4 58°; C2-C3-C4-C5 -124°; C4-C5-C6-C7 180°; C6-C7-C8-C9 180° | 0.031
4: H11-O1-C2-C3 176°; O1-C2-C3-C4 69°; C2-C3-C4-C5 -6°; C4-C5-C6-C7 -180°; C6-C7-C8-C9 -180° | 0.049
5: H11-O1-C2-C3 52°; O1-C2-C3-C4 -64°; C2-C3-C4-C5 105°; C4-C5-C6-C7 -30°; C6-C7-C8-C9 -180° | 0.089